**Computed bond lengths and angles (gas phase, atoms numbered as in the SMILES, hydrogens last)**

**C=C[C@](C)(C1CCCC1)[C@]12CC[C@@H](OCC)C[C@H]1NCSC2**

{"bond": "C1=C2", "length_angstrom": 1.335}
{"bond": "C2-C3", "length_angstrom": 1.513}
{"bond": "C3-C4", "length_angstrom": 1.536}
{"bond": "C3-C5", "length_angstrom": 1.568}
{"bond": "C5-C6", "length_angstrom": 1.562}
{"bond": "C6-C7", "length_angstrom": 1.532}
{"bond": "C7-C8", "length_angstrom": 1.523}
{"bond": "C8-C9", "length_angstrom": 1.523}
{"bond": "C3-C10", "length_angstrom": 1.601}
{"bond": "C10-C11", "length_angstrom": 1.550}
{"bond": "C11-C12", "length_angstrom": 1.526}
{"bond": "C12-C13", "length_angstrom": 1.516}
{"bond": "C13-O14", "length_angstrom": 1.425}
{"bond": "O14-C15", "length_angstrom": 1.416}
{"bond": "C15-C16", "length_angstrom": 1.509}
{"bond": "C13-C17", "length_angstrom": 1.524}
{"bond": "C17-C18", "length_angstrom": 1.533}
{"bond": "C18-N19", "length_angstrom": 1.466}
{"bond": "N19-C20", "length_angstrom": 1.434}
{"bond": "C20-S21", "length_angstrom": 1.843}
{"bond": "S21-C22", "length_angstrom": 1.808}
{"bond": "C9-C5", "length_angstrom": 1.547}
{"bond": "C18-C10", "length_angstrom": 1.568}
{"bond": "C22-C10", "length_angstrom": 1.561}
{"bond": "C1-H23", "length_angstrom": 1.081}
{"bond": "C1-H24", "length_angstrom": 1.080}
{"bond": "C2-H25", "length_angstrom": 1.083}
{"bond": "C4-H26", "length_angstrom": 1.087}
{"bond": "C4-H27", "length_angstrom": 1.087}
{"bond": "C4-H28", "length_angstrom": 1.087}
{"bond": "C5-H29", "length_angstrom": 1.092}
{"bond": "C6-H30", "length_angstrom": 1.091}
{"bond": "C6-H31", "length_angstrom": 1.085}
{"bond": "C7-H32", "length_angstrom": 1.093}
{"bond": "C7-H33", "length_angstrom": 1.089}
{"bond": "C8-H34", "length_angstrom": 1.093}
{"bond": "C8-H35", "length_angstrom": 1.089}
{"bond": "C9-H36", "length_angstrom": 1.093}
{"bond": "C9-H37", "length_angstrom": 1.088}
{"bond": "C11-H38", "length_angstrom": 1.092}
{"bond": "C11-H39", "length_angstrom": 1.088}
{"bond": "C12-H40", "length_angstrom": 1.089}
{"bond": "C12-H41", "length_angstrom": 1.091}
{"bond": "C13-H42", "length_angstrom": 1.097}
{"bond": "C15-H43", "length_angstrom": 1.096}
{"bond": "C15-H44", "length_angstrom": 1.093}
{"bond": "C16-H45", "length_angstrom": 1.088}
{"bond": "C16-H46", "length_angstrom": 1.089}
{"bond": "C16-H47", "length_angstrom": 1.089}
{"bond": "C17-H48", "length_angstrom": 1.088}
{"bond": "C17-H49", "length_angstrom": 1.090}
{"bond": "C18-H50", "length_angstrom": 1.092}
{"bond": "N19-H51", "length_angstrom": 1.010}
{"bond": "C20-H52", "length_angstrom": 1.090}
{"bond": "C20-H53", "length_angstrom": 1.088}
{"bond": "C22-H54", "length_angstrom": 1.088}
{"bond": "C22-H55", "length_angstrom": 1.089}

{"angle": "C1-C2-C3", "value_degrees": 127.0}
{"angle": "C2-C3-C4", "value_degrees": 108.7}
{"angle": "C2-C3-C5", "value_degrees": 107.6}
{"angle": "C2-C3-C10", "value_degrees": 112.4}
{"angle": "C4-C3-C5", "value_degrees": 106.8}
{"angle": "C4-C3-C10", "value_degrees": 109.2}
{"angle": "C5-C3-C10", "value_degrees": 111.9}
{"angle": "C3-C5-C6", "value_degrees": 118.6}
{"angle": "C3-C5-C9", "value_degrees": 112.9}
{"angle": "C6-C5-C9", "value_degrees": 103.7}
{"angle": "C5-C6-C7", "value_degrees": 106.4}
{"angle": "C6-C7-C8", "value_degrees": 103.0}
{"angle": "C7-C8-C9", "value_degrees": 101.7}
{"angle": "C8-C9-C5", "value_degrees": 105.0}

**C=C[C@](C)(Cl)[C@H]1COC[C@H](C(F)F)C1**

{"bond": "C1=C2", "length_angstrom": 1.329}
{"bond": "C2-C3", "length_angstrom": 1.506}
{"bond": "C3-C4", "length_angstrom": 1.525}
{"bond": "C3-Cl5", "length_angstrom": 1.808}
{"bond": "C3-C6", "length_angstrom": 1.541}
{"bond": "C6-C7", "length_angstrom": 1.527}
{"bond": "C7-O8", "length_angstrom": 1.418}
{"bond": "O8-C9", "length_angstrom": 1.414}
{"bond": "C9-C10", "length_angstrom": 1.523}
{"bond": "C10-C11", "length_angstrom": 1.511}
{"bond": "C11-F12", "length_angstrom": 1.363}
{"bond": "C11-F13", "length_angstrom": 1.362}
{"bond": "C10-C14", "length_angstrom": 1.531}
{"bond": "C14-C6", "length_angstrom": 1.529}
{"bond": "C1-H15", "length_angstrom": 1.080}
{"bond": "C1-H16", "length_angstrom": 1.080}
{"bond": "C2-H17", "length_angstrom": 1.087}
{"bond": "C4-H18", "length_angstrom": 1.088}
{"bond": "C4-H19", "length_angstrom": 1.086}
{"bond": "C4-H20", "length_angstrom": 1.091}
{"bond": "C6-H21", "length_angstrom": 1.096}
{"bond": "C7-H22", "length_angstrom": 1.087}
{"bond": "C7-H23", "length_angstrom": 1.096}
{"bond": "C9-H24", "length_angstrom": 1.096}
{"bond": "C9-H25", "length_angstrom": 1.087}
{"bond": "C10-H26", "length_angstrom": 1.092}
{"bond": "C11-H27", "length_angstrom": 1.088}
{"bond": "C14-H28", "length_angstrom": 1.088}
{"bond": "C14-H29", "length_angstrom": 1.092}

{"angle": "C1-C2-C3", "value_degrees": 128.2}
{"angle": "C2-C3-C4", "value_degrees": 108.7}
{"angle": "C2-C3-Cl5", "value_degrees": 110.4}
{"angle": "C2-C3-C6", "value_degrees": 109.5}
{"angle": "C4-C3-Cl5", "value_degrees": 106.9}
{"angle": "C4-C3-C6", "value_degrees": 111.8}
{"angle": "Cl5-C3-C6", "value_degrees": 109.5}
{"angle": "C3-C6-C7", "value_degrees": 112.6}
{"angle": "C3-C6-C14", "value_degrees": 114.1}
{"angle": "C7-C6-C14", "value_degrees": 109.3}
{"angle": "C6-C7-O8", "value_degrees": 111.0}
{"angle": "C7-O8-C9", "value_degrees": 111.3}
{"angle": "O8-C9-C10", "value_degrees": 110.8}
{"angle": "C9-C10-C11", "value_degrees": 109.7}

**C=C[C@](C)(Cl)[C@@H]1COC[C@H](C(F)F)C1**

{"bond": "C1=C2", "length_angstrom": 1.331}
{"bond": "C2-C3", "length_angstrom": 1.502}
{"bond": "C3-C4", "length_angstrom": 1.517}
{"bond": "C3-Cl5", "length_angstrom": 1.827}
{"bond": "C3-C6", "length_angstrom": 1.539}
{"bond": "C6-C7", "length_angstrom": 1.530}
{"bond": "C7-O8", "length_angstrom": 1.414}
{"bond": "O8-C9", "length_angstrom": 1.414}
{"bond": "C9-C10", "length_angstrom": 1.524}
{"bond": "C10-C11", "length_angstrom": 1.506}
{"bond": "C11-F12", "length_angstrom": 1.363}
{"bond": "C11-F13", "length_angstrom": 1.361}
{"bond": "C10-C14", "length_angstrom": 1.527}
{"bond": "C14-C6", "length_angstrom": 1.526}
{"bond": "C1-H15", "length_angstrom": 1.080}
{"bond": "C1-H16", "length_angstrom": 1.080}
{"bond": "C2-H17", "length_angstrom": 1.084}
{"bond": "C4-H18", "length_angstrom": 1.090}
{"bond": "C4-H19", "length_angstrom": 1.086}
{"bond": "C4-H20", "length_angstrom": 1.087}
{"bond": "C6-H21", "length_angstrom": 1.094}
{"bond": "C7-H22", "length_angstrom": 1.087}
{"bond": "C7-H23", "length_angstrom": 1.098}
{"bond": "C9-H24", "length_angstrom": 1.086}
{"bond": "C9-H25", "length_angstrom": 1.096}
{"bond": "C10-H26", "length_angstrom": 1.093}
{"bond": "C11-H27", "length_angstrom": 1.090}
{"bond": "C14-H28", "length_angstrom": 1.092}
{"bond": "C14-H29", "length_angstrom": 1.090}

{"angle": "C1-C2-C3", "value_degrees": 125.8}
{"angle": "C2-C3-C4", "value_degrees": 113.8}
{"angle": "C2-C3-Cl5", "value_degrees": 104.9}
{"angle": "C2-C3-C6", "value_degrees": 109.5}
{"angle": "C4-C3-Cl5", "value_degrees": 106.8}
{"angle": "C4-C3-C6", "value_degrees": 114.2}
{"angle": "Cl5-C3-C6", "value_degrees": 107.0}
{"angle": "C3-C6-C7", "value_degrees": 111.7}
{"angle": "C3-C6-C14", "value_degrees": 114.5}
{"angle": "C7-C6-C14", "value_degrees": 108.7}
{"angle": "C6-C7-O8", "value_degrees": 110.9}
{"angle": "C7-O8-C9", "value_degrees": 111.7}
{"angle": "O8-C9-C10", "value_degrees": 110.4}
{"angle": "C9-C10-C11", "value_degrees": 111.9}

**C=C[C@H](C)C(=O)[C@@H]1[C@H]2N[C@@H]3NCC[C@@H]3[C@@H](CC)[C@H]21**

{"bond": "C1=C2", "length_angstrom": 1.333}
{"bond": "C2-C3", "length_angstrom": 1.504}
{"bond": "C3-C4", "length_angstrom": 1.526}
{"bond": "C3-C5", "length_angstrom": 1.527}
{"bond": "C5=O6", "length_angstrom": 1.218}
{"bond": "C5-C7", "length_angstrom": 1.474}
{"bond": "C7-C8", "length_angstrom": 1.544}
{"bond": "C8-N9", "length_angstrom": 1.430}
{"bond": "N9-C10", "length_angstrom": 1.452}
{"bond": "C10-N11", "length_angstrom": 1.463}
{"bond": "N11-C12", "length_angstrom": 1.463}
{"bond": "C12-C13", "length_angstrom": 1.531}
{"bond": "C13-C14", "length_angstrom": 1.539}
{"bond": "C14-C15", "length_angstrom": 1.530}
{"bond": "C15-C16", "length_angstrom": 1.528}
{"bond": "C16-C17", "length_angstrom": 1.523}
{"bond": "C15-C18", "length_angstrom": 1.511}
{"bond": "C18-C7", "length_angstrom": 1.526}
{"bond": "C18-C8", "length_angstrom": 1.469}
{"bond": "C14-C10", "length_angstrom": 1.562}
{"bond": "C1-H19", "length_angstrom": 1.081}
{"bond": "C1-H20", "length_angstrom": 1.080}
{"bond": "C2-H21", "length_angstrom": 1.085}
{"bond": "C3-H22", "length_angstrom": 1.092}
{"bond": "C4-H23", "length_angstrom": 1.089}
{"bond": "C4-H24", "length_angstrom": 1.090}
{"bond": "C4-H25", "length_angstrom": 1.089}
{"bond": "C7-H26", "length_angstrom": 1.080}
{"bond": "C8-H27", "length_angstrom": 1.081}
{"bond": "N9-H28", "length_angstrom": 1.011}
{"bond": "C10-H29", "length_angstrom": 1.098}
{"bond": "N11-H30", "length_angstrom": 1.015}
{"bond": "C12-H31", "length_angstrom": 1.092}
{"bond": "C12-H32", "length_angstrom": 1.088}
{"bond": "C13-H33", "length_angstrom": 1.089}
{"bond": "C13-H34", "length_angstrom": 1.093}
{"bond": "C14-H35", "length_angstrom": 1.093}
{"bond": "C15-H36", "length_angstrom": 1.097}
{"bond": "C16-H37", "length_angstrom": 1.093}
{"bond": "C16-H38", "length_angstrom": 1.094}
{"bond": "C17-H39", "length_angstrom": 1.089}
{"bond": "C17-H40", "length_angstrom": 1.091}
{"bond": "C17-H41", "length_angstrom": 1.089}
{"bond": "C18-H42", "length_angstrom": 1.082}

{"angle": "C1-C2-C3", "value_degrees": 126.0}
{"angle": "C2-C3-C4", "value_degrees": 114.2}
{"angle": "C2-C3-C5", "value_degrees": 110.0}
{"angle": "C4-C3-C5", "value_degrees": 109.5}
{"angle": "C3-C5-O6", "value_degrees": 121.2}
{"angle": "C3-C5-C7", "value_degrees": 117.0}
{"angle": "O6-C5-C7", "value_degrees": 121.9}
{"angle": "C5-C7-C8", "value_degrees": 115.9}
{"angle": "C5-C7-C18", "value_degrees": 117.4}
{"angle": "C8-C7-C18", "value_degrees": 57.2}
{"angle": "C7-C8-N9", "value_degrees": 122.1}
{"angle": "C7-C8-C18", "value_degrees": 60.8}
{"angle": "N9-C8-C18", "value_degrees": 117.6}
{"angle": "C8-N9-C10", "value_degrees": 116.0}

**C=C[C@H](C)[C@@H](C)c1cc(C(=O)OCC(C)C)ncc1NCC(C)=O**

{"bond": "C1=C2", "length_angstrom": 1.332}
{"bond": "C2-C3", "length_angstrom": 1.503}
{"bond": "C3-C4", "length_angstrom": 1.522}
{"bond": "C3-C5", "length_angstrom": 1.557}
{"bond": "C5-C6", "length_angstrom": 1.524}
{"bond": "C5-C7", "length_angstrom": 1.510}
{"bond": "C7:C8", "length_angstrom": 1.384}
{"bond": "C8:C9", "length_angstrom": 1.394}
{"bond": "C9-C10", "length_angstrom": 1.491}
{"bond": "C10=O11", "length_angstrom": 1.210}
{"bond": "C10-O12", "length_angstrom": 1.333}
{"bond": "O12-C13", "length_angstrom": 1.435}
{"bond": "C13-C14", "length_angstrom": 1.513}
{"bond": "C14-C15", "length_angstrom": 1.522}
{"bond": "C14-C16", "length_angstrom": 1.523}
{"bond": "C9:N17", "length_angstrom": 1.332}
{"bond": "N17:C18", "length_angstrom": 1.329}
{"bond": "C18:C19", "length_angstrom": 1.403}
{"bond": "C19-N20", "length_angstrom": 1.376}
{"bond": "N20-C21", "length_angstrom": 1.431}
{"bond": "C21-C22", "length_angstrom": 1.517}
{"bond": "C22-C23", "length_angstrom": 1.501}
{"bond": "C22=O24", "length_angstrom": 1.211}
{"bond": "C19:C7", "length_angstrom": 1.412}
{"bond": "C1-H25", "length_angstrom": 1.081}
{"bond": "C1-H26", "length_angstrom": 1.080}
{"bond": "C2-H27", "length_angstrom": 1.087}
{"bond": "C3-H28", "length_angstrom": 1.097}
{"bond": "C4-H29", "length_angstrom": 1.089}
{"bond": "C4-H30", "length_angstrom": 1.089}
{"bond": "C4-H31", "length_angstrom": 1.089}
{"bond": "C5-H32", "length_angstrom": 1.096}
{"bond": "C6-H33", "length_angstrom": 1.089}
{"bond": "C6-H34", "length_angstrom": 1.088}
{"bond": "C6-H35", "length_angstrom": 1.089}
{"bond": "C8-H36", "length_angstrom": 1.079}
{"bond": "C13-H37", "length_angstrom": 1.090}
{"bond": "C13-H38", "length_angstrom": 1.092}
{"bond": "C14-H39", "length_angstrom": 1.093}
{"bond": "C15-H40", "length_angstrom": 1.092}
{"bond": "C15-H41", "length_angstrom": 1.090}
{"bond": "C15-H42", "length_angstrom": 1.088}
{"bond": "C16-H43", "length_angstrom": 1.092}
{"bond": "C16-H44", "length_angstrom": 1.089}
{"bond": "C16-H45", "length_angstrom": 1.090}
{"bond": "C18-H46", "length_angstrom": 1.082}
{"bond": "N20-H47", "length_angstrom": 1.007}
{"bond": "C21-H48", "length_angstrom": 1.100}
{"bond": "C21-H49", "length_angstrom": 1.094}
{"bond": "C23-H50", "length_angstrom": 1.091}
{"bond": "C23-H51", "length_angstrom": 1.090}
{"bond": "C23-H52", "length_angstrom": 1.085}

{"angle": "C1-C2-C3", "value_degrees": 126.5}
{"angle": "C2-C3-C4", "value_degrees": 113.8}
{"angle": "C2-C3-C5", "value_degrees": 109.7}
{"angle": "C4-C3-C5", "value_degrees": 112.6}
{"angle": "C3-C5-C6", "value_degrees": 112.2}
{"angle": "C3-C5-C7", "value_degrees": 110.4}
{"angle": "C6-C5-C7", "value_degrees": 113.5}
{"angle": "C5-C7-C8", "value_degrees": 123.0}
{"angle": "C5-C7-C19", "value_degrees": 120.1}
{"angle": "C8-C7-C19", "value_degrees": 116.8}
{"angle": "C7-C8-C9", "value_degrees": 120.4}
{"angle": "C8-C9-C10", "value_degrees": 117.9}
{"angle": "C8-C9-N17", "value_degrees": 123.1}
{"angle": "C10-C9-N17", "value_degrees": 119.1}